## Bonds broken and formed (computed, isolated molecules, 298.15 K, bond dissociation enthalpies in kJ/mol, ±2 kJ/mol)

CC(C)CCC(C)S(C)(=O)=O + [H][H] (hydrogen) → CCC(C)S(C)(=O)=O + CCC (propane): ΔH -34.6 kJ/mol
  broken: C-C in CC(C)CCC(C)S(C)(=O)=O 366.4, H-H in [H][H] (hydrogen) 435.4
  formed: C-H in CCC(C)S(C)(=O)=O 424.6, C-H in CCC (propane) 411.8

O=Cc1ccc2nc([N+](=O)[O-])[nH]c2c1 + [H][H] (hydrogen) → O=[NH+][O-] + O=Cc1ccc2nc[nH]c2c1: ΔH -48.8 kJ/mol
  broken: N-C in O=Cc1ccc2nc([N+](=O)[O-])[nH]c2c1 295.6, H-H in [H][H] (hydrogen) 435.4
  formed: N-H in O=[NH+][O-] 294.5, C-H in O=Cc1ccc2nc[nH]c2c1 485.3